Proton affinities, computed (gas phase, 298.15 K, ±0.02 eV):

O=CCC(=O)C(O)[N+](=O)[O-]:

{"ion_formed": "O=C(CC=[OH+])C(O)[N+](=O)[O-]", "atom": "O", "proton_affinity_ev": 8.148}
{"ion_formed": "O=CCC(=[OH+])C(O)[N+](=O)[O-]", "atom": "O", "proton_affinity_ev": 8.003}

NCCC=NCC(N)=O:

{"ion_formed": "NC(=O)CN=CCC[NH3+]", "atom": "N", "proton_affinity_ev": 10.338}
{"ion_formed": "NCCC=[NH+]CC(N)=O", "atom": "N", "proton_affinity_ev": 10.143}

COC(=O)c1cccc(SC)c1:

{"ion_formed": "COC(=[OH+])c1cccc(SC)c1", "atom": "O", "proton_affinity_ev": 8.812}
{"ion_formed": "COC(=O)c1cccc([SH+]C)c1", "atom": "S", "proton_affinity_ev": 8.666}
{"ion_formed": "C[OH+]C(=O)c1cccc(SC)c1", "atom": "O", "proton_affinity_ev": 7.931}

CC(=O)Nc1c(C(C)C)sc(O)c1S(=O)(=O)Nc1cnc(O)cn1:

{"ion_formed": "CC(=O)Nc1c(C(C)C)sc(O)c1S(=O)(=O)Nc1cnc(O)c[nH+]1", "atom": "N", "proton_affinity_ev": 9.818}
{"ion_formed": "CC(=[OH+])Nc1c(C(C)C)sc(O)c1S(=O)(=O)Nc1cnc(O)cn1", "atom": "O", "proton_affinity_ev": 9.477}
{"ion_formed": "CC(=O)Nc1c(C(C)C)sc(O)c1S(=O)(=O)Nc1c[nH+]c(O)cn1", "atom": "N", "proton_affinity_ev": 9.108}
{"ion_formed": "CC(=O)Nc1c(C(C)C)sc(O)c1S(=O)(=[OH+])Nc1cnc(O)cn1", "atom": "O", "proton_affinity_ev": 8.685}
{"ion_formed": "CC(=O)Nc1c(C(C)C)sc(O)c1S(=O)(=O)Nc1cnc([OH2+])cn1", "atom": "O", "proton_affinity_ev": 7.620}

COC(=O)c1cc(SC)oc1Br:

{"ion_formed": "COC(=[OH+])c1cc(SC)oc1Br", "atom": "O", "proton_affinity_ev": 8.914}
{"ion_formed": "COC(=O)c1cc([SH+]C)oc1Br", "atom": "S", "proton_affinity_ev": 8.342}
{"ion_formed": "C[OH+]C(=O)c1cc(SC)oc1Br", "atom": "O", "proton_affinity_ev": 7.950}

OCCC1CCCC1O:

{"ion_formed": "OCCC1CCCC1[OH2+]", "atom": "O", "proton_affinity_ev": 9.253}

CSc1cc2ccc(C(=O)O)cc2o1:

{"ion_formed": "CSc1cc2ccc(C(O)=[OH+])cc2o1", "atom": "O", "proton_affinity_ev": 8.923}
{"ion_formed": "C[SH+]c1cc2ccc(C(=O)O)cc2o1", "atom": "S", "proton_affinity_ev": 8.367}

N#CN1CCC(c2ccccc2)CC1=O:

{"ion_formed": "N#CN1CCC(c2ccccc2)CC1=[OH+]", "atom": "O", "proton_affinity_ev": 8.743}
{"ion_formed": "[NH+]#CN1CCC(c2ccccc2)CC1=O", "atom": "N", "proton_affinity_ev": 8.676}

CC(=O)C1CCN(Br)C1:

{"ion_formed": "CC(=O)C1CC[NH+](Br)C1", "atom": "N", "proton_affinity_ev": 9.616}

CC(C)C1NC(=O)C1CC#N:

{"ion_formed": "CC(C)C1NC(=[OH+])C1CC#N", "atom": "O", "proton_affinity_ev": 8.958}
{"ion_formed": "CC(C)C1NC(=O)C1CC#[NH+]", "atom": "N", "proton_affinity_ev": 8.363}

O=C(CCc1ccccc1)Oc1ccccc1:

{"ion_formed": "[OH+]=C(CCc1ccccc1)Oc1ccccc1", "atom": "O", "proton_affinity_ev": 8.924}
{"ion_formed": "O=C(CCc1ccccc1)[OH+]c1ccccc1", "atom": "O", "proton_affinity_ev": 8.332}